Reaction thermochemistry (calculated, isolated molecules, 298.15 K, ±0.5 to 1 kcal/mol)

| reaction | type | ΔH (kcal/mol) | ΔG (kcal/mol) |
| --- | --- | --- | --- |
| COC=C(C)O + C = CC + COC=CO | exchange of groups with methane | 8.2 | 7.3 |
| COC=C(C)O + O = COC(O)C(C)O | addition of water to the C=C bond | -14.6 | -2.6 |
| COCC(C)=CCN + ClCl = COC(Cl)C(C)=CCN + Cl | chlorination of a saturated carbon | -34.6 | -33.8 |
| COCC(C)=CCN + Br = COCC(C)(Br)CCN | addition of hydrogen bromide to the C=C bond | -18.5 | -7.0 |
| COCC(C)=C[Si](C)(C)C + O = COCC(C)(O)C[Si](C)(C)C | addition of water to the C=C bond | -13.3 | -1.2 |
| COCC(C)=C[Si](C)(C)C + ClCl = COCC(C)=C[Si](C)(C)CCl + Cl | chlorination of a saturated carbon | -25.8 | -25.0 |
| COCC=C(C)C=O + O = COCCC(C)(O)C=O | addition of water to the C=C bond | -10.9 | 1.8 |
| COCC=C(C)C=O + C=CC=C = COCC1CC=CCC1(C)C=O | Diels-Alder reaction with 1,3-butadiene | -36.6 | -20.4 |
| COCC=C(C)CN + ClCl = CC(=CCOCCl)CN + Cl | chlorination of a saturated carbon | -33.3 | -32.2 |
| COCC=C(C)CN + Cl = COCC(Cl)C(C)CN | addition of hydrogen chloride to the C=C bond | -14.5 | -3.2 |
| COCC=C(C)c1ccc(C(F)(F)F)cc1 + O[N+](=O)[O-] = COCC=C(C)c1ccc(C(F)(F)F)c([N+](=O)[O-])c1 + O | nitration of the aromatic ring with nitric acid | -22.4 | -20.4 |
| COCC=C(C)c1ccc(C(F)(F)F)cc1 + [H][H] = COCCC(C)c1ccc(C(F)(F)F)cc1 | hydrogenation of the C=C bond | -28.4 | -19.4 |